# Enthalpies of homolysis (calculated, isolated molecules, 298.15 K, ±0.5 kcal/mol)

## O=CCC=NCS

bond  radicals formed                         enthalpy of homolysis (kcal/mol)
C-C   [CH]=O (formyl radical) + [CH2]C=NCS    71.1
C-C   [CH2]C=O + [CH]=NCS                     83.2
C-N   [N]=CCC=O + [CH2]S                      69.1
C-S   [CH2]N=CCC=O + [SH] (sulfanyl radical)  62.7
C-H   O=[C]CC=NCS + [H] (hydrogen atom)       89.5
C-H   O=C[CH]C=NCS + [H] (hydrogen atom)      84.3
C-H   O=CC[C]=NCS + [H] (hydrogen atom)       97.9
C-H   O=CCC=N[CH]S + [H] (hydrogen atom)      82.7
S-H   O=CCC=NC[S] + [H] (hydrogen atom)       87.4

## O=CCC=NC[N+](=O)[O-]

bond  radicals formed                                  enthalpy of homolysis (kcal/mol)
C-C   [CH]=O (formyl radical) + [CH2]C=NC[N+](=O)[O-]  72.0
C-C   [CH2]C=O + [CH]=NC[N+](=O)[O-]                   84.4
C-N   [N]=CCC=O + [CH2][N+](=O)[O-]                    74.1
C-H   O=[C]CC=NC[N+](=O)[O-] + [H] (hydrogen atom)     89.9
C-H   O=C[CH]C=NC[N+](=O)[O-] + [H] (hydrogen atom)    85.8
C-H   O=CC[C]=NC[N+](=O)[O-] + [H] (hydrogen atom)     98.5
C-H   O=CCC=N[CH][N+](=O)[O-] + [H] (hydrogen atom)    87.0
C-N   [CH2]N=CCC=O + O=[N+][O-]                        47.6